# Electron affinities of radicals, calculated (gas phase, 298.15 K, machine-learned potential, ±0.6 kcal/mol)

radical,anion,electron affinity (kcal/mol)
C[C](CCc1ccccc1)S(C)(=O)=O,C[C-](CCc1ccccc1)S(C)(=O)=O,41.7
[CH2]S(=O)(=O)C(C)CCc1ccccc1,[CH2-]S(=O)(=O)C(C)CCc1ccccc1,55.0